## Computed geometry (isolated molecules, Å, at the energy minimum)

### FC(F)COCc1ccco1, C7H8F2O2

Rotational constants (GHz): 2.306, 0.579, 0.545

19
C7H8F2O2
C -1.4245 -0.1919 -1.1825
C -2.3518 -1.2807 -1.1209
H 0.0296 1.8839 -0.0878
H 2.1895 -0.7942 1.3684
H -2.7754 -1.8336 -1.9397
C -1.1813 0.1788 0.1012
C -0.3045 1.2114 0.7022
H -0.8511 1.7850 1.4471
C 2.7163 0.6791 -0.0528
F 3.6363 -0.1551 -0.6015
F 2.1520 1.3793 -1.0774
O -1.8917 -0.6081 0.9584
H -0.9887 0.2560 -2.0584
H 3.2265 1.3907 0.5939
C -2.5925 -1.4864 0.1964
H 1.1439 -0.7564 -0.0652
C 1.6740 -0.1414 0.6665
H -3.2106 -2.1827 0.7319
O 0.8038 0.6664 1.4203

### CCCSCN, C4H11NS

Rotational constants (GHz): 4.616, 1.459, 1.250

17
C4H11NS
H -0.9923 1.8159 -1.2779
H -1.0188 -2.6593 1.2792
H -0.9682 -1.6513 2.7231
H -1.9581 -1.1720 1.3474
N -0.1513 2.2776 -1.5958
S 1.4915 0.0365 -1.2523
C -1.0113 -1.6291 1.6354
H 0.1683 -1.8561 -0.8623
H -0.8226 -0.4154 -0.8237
H 0.8783 1.8903 0.1579
H 1.8869 2.3414 -1.2076
C 1.0123 1.7643 -0.9141
H -0.0780 2.1109 -2.5906
H 0.1677 0.1601 1.4344
C 0.1197 -0.8398 -0.4694
H 1.1087 -1.3124 1.3657
C 0.1672 -0.8618 1.0506